## Reaction enthalpies from bond strengths (computed, gas phase, 298.15 K, bond dissociation enthalpies in kcal/mol, from a machine-learned potential, ±0.6 kcal/mol)

Fc1ccc(Cc2ccccc2)nc1 + ClCl -> Clc1ccccc1 + Fc1ccc(CCl)nc1: ΔH -19.4 kcal/mol
  broken: C-C in Fc1ccc(Cc2ccccc2)nc1 91.8, Cl-Cl in ClCl 57.8
  formed: C-Cl in Clc1ccccc1 96.9, C-Cl in Fc1ccc(CCl)nc1 72.1